# Bond dissociation enthalpies, computed (gas phase, 298.15 K, some bonds left out, ±0.02 eV)

## CCCOC(=O)CC(C)(C)C

{"bond": "C-C", "radicals_formed": "[CH2]C(=O)OCCC + tert-butyl radical, C[C](C)C", "bond_dissociation_enthalpy_ev": 3.616}
{"bond": "C-C", "radicals_formed": "CCCOC(=O)C[C](C)C + methyl radical, [CH3]", "bond_dissociation_enthalpy_ev": 3.771}
{"bond": "C-O", "radicals_formed": "[CH2]CC + CC(C)(C)CC([O])=O", "bond_dissociation_enthalpy_ev": 3.871}
{"bond": "C-C", "radicals_formed": "ethyl radical, [CH2]C + [CH2]OC(=O)CC(C)(C)C", "bond_dissociation_enthalpy_ev": 3.873}
{"bond": "C-C", "radicals_formed": "methyl radical, [CH3] + [CH2]COC(=O)CC(C)(C)C", "bond_dissociation_enthalpy_ev": 3.940}
{"bond": "C-C", "radicals_formed": "CCCO[C]=O + [CH2]C(C)(C)C", "bond_dissociation_enthalpy_ev": 4.058}
{"bond": "C-H", "radicals_formed": "CCCOC(=O)[CH]C(C)(C)C + hydrogen atom, [H]", "bond_dissociation_enthalpy_ev": 4.119}
{"bond": "C-H", "radicals_formed": "CC[CH]OC(=O)CC(C)(C)C + hydrogen atom, [H]", "bond_dissociation_enthalpy_ev": 4.254}
{"bond": "C-H", "radicals_formed": "C[CH]COC(=O)CC(C)(C)C + hydrogen atom, [H]", "bond_dissociation_enthalpy_ev": 4.305}
{"bond": "C-O", "radicals_formed": "CCC[O] + CC(C)(C)C[C]=O", "bond_dissociation_enthalpy_ev": 4.320}
{"bond": "C-H", "radicals_formed": "[CH2]CCOC(=O)CC(C)(C)C + hydrogen atom, [H]", "bond_dissociation_enthalpy_ev": 4.411}
{"bond": "C-H", "radicals_formed": "[CH2]C(C)(C)CC(=O)OCCC + hydrogen atom, [H]", "bond_dissociation_enthalpy_ev": 4.450}

## C#CC(C)N

{"bond": "C-C", "radicals_formed": "C#C[CH]N + methyl radical, [CH3]", "bond_dissociation_enthalpy_ev": 3.147}
{"bond": "C-N", "radicals_formed": "C#C[CH]C + amino radical, [NH2]", "bond_dissociation_enthalpy_ev": 3.225}
{"bond": "C-H", "radicals_formed": "C#C[C](C)N + hydrogen atom, [H]", "bond_dissociation_enthalpy_ev": 3.508}
{"bond": "N-H", "radicals_formed": "C#CC(C)[NH] + hydrogen atom, [H]", "bond_dissociation_enthalpy_ev": 4.407}
{"bond": "C-H", "radicals_formed": "C#CC([CH2])N + hydrogen atom, [H]", "bond_dissociation_enthalpy_ev": 4.466}
{"bond": "C-C", "radicals_formed": "[C]#C + C[CH]N", "bond_dissociation_enthalpy_ev": 5.071}
{"bond": "C-H", "radicals_formed": "[C]#CC(C)N + hydrogen atom, [H]", "bond_dissociation_enthalpy_ev": 5.744}

## COC(=O)c1ccc(C#N)[nH]1

{"bond": "C-O", "radicals_formed": "methyl radical, [CH3] + N#Cc1ccc(C([O])=O)[nH]1", "bond_dissociation_enthalpy_ev": 3.940}
{"bond": "C-H", "radicals_formed": "[CH2]OC(=O)c1ccc(C#N)[nH]1 + hydrogen atom, [H]", "bond_dissociation_enthalpy_ev": 4.317}
{"bond": "N-H", "radicals_formed": "COC(=O)C1=CC=C(C#N)[N]1 + hydrogen atom, [H]", "bond_dissociation_enthalpy_ev": 4.382}
{"bond": "C-O", "radicals_formed": "methoxy radical, C[O] + N#Cc1ccc([C]=O)[nH]1", "bond_dissociation_enthalpy_ev": 4.424}
{"bond": "C-C", "radicals_formed": "CO[C]=O + N#Cc1cc[c][nH]1", "bond_dissociation_enthalpy_ev": 5.076}
{"bond": "C-H", "radicals_formed": "COC(=O)c1c[c]c(C#N)[nH]1 + hydrogen atom, [H]", "bond_dissociation_enthalpy_ev": 5.235}
{"bond": "C-H", "radicals_formed": "COC(=O)c1[c]cc(C#N)[nH]1 + hydrogen atom, [H]", "bond_dissociation_enthalpy_ev": 5.243}
{"bond": "C-C", "radicals_formed": "COC(=O)c1cc[c][nH]1 + [C]#N", "bond_dissociation_enthalpy_ev": 6.055}

## O=C(CBr)c1cccc(F)c1

{"bond": "C-Br", "radicals_formed": "[CH2]C(=O)c1cccc(F)c1 + bromine atom, [Br]", "bond_dissociation_enthalpy_ev": 2.702}
{"bond": "C-C", "radicals_formed": "O=[C]c1cccc(F)c1 + [CH2]Br", "bond_dissociation_enthalpy_ev": 3.535}
{"bond": "C-H", "radicals_formed": "O=C([CH]Br)c1cccc(F)c1 + hydrogen atom, [H]", "bond_dissociation_enthalpy_ev": 3.984}
{"bond": "C-C", "radicals_formed": "O=[C]CBr + Fc1c[c]ccc1", "bond_dissociation_enthalpy_ev": 4.198}
{"bond": "C-H", "radicals_formed": "O=C(CBr)c1[c]ccc(F)c1 + hydrogen atom, [H]", "bond_dissociation_enthalpy_ev": 4.901}
{"bond": "C-H", "radicals_formed": "O=C(CBr)c1c[c]cc(F)c1 + hydrogen atom, [H]", "bond_dissociation_enthalpy_ev": 4.918}
{"bond": "C-H", "radicals_formed": "O=C(CBr)c1[c]c(F)ccc1 + hydrogen atom, [H]", "bond_dissociation_enthalpy_ev": 4.974}
{"bond": "C-H", "radicals_formed": "O=C(CBr)c1cc[c]c(F)c1 + hydrogen atom, [H]", "bond_dissociation_enthalpy_ev": 5.007}
{"bond": "C-F", "radicals_formed": "O=C(CBr)c1c[c]ccc1 + fluorine atom, [F]", "bond_dissociation_enthalpy_ev": 5.473}

## C[Si](C)(C)C12CCCCSC1CSCC2

{"bond": "C-Si", "radicals_formed": "C[Si](C)C + C1CC[C]2CCSCC2SC1", "bond_dissociation_enthalpy_ev": 3.378}
{"bond": "C-H", "radicals_formed": "C[Si](C)(C)C12CCCCS[C]1CSCC2 + hydrogen atom, [H]", "bond_dissociation_enthalpy_ev": 3.836}
{"bond": "C-H", "radicals_formed": "C[Si](C)(C)C12CCCCSC1[CH]SCC2 + hydrogen atom, [H]", "bond_dissociation_enthalpy_ev": 3.878}
{"bond": "C-Si", "radicals_formed": "methyl radical, [CH3] + C[Si](C)C12CCCCSC1CSCC2", "bond_dissociation_enthalpy_ev": 3.904}
{"bond": "C-H", "radicals_formed": "C[Si](C)(C)C12C[CH]SCC1SCCCC2 + hydrogen atom, [H]", "bond_dissociation_enthalpy_ev": 4.001}
{"bond": "C-H", "radicals_formed": "C[Si](C)(C)C12[CH]CCCSC1CSCC2 + hydrogen atom, [H]", "bond_dissociation_enthalpy_ev": 4.025}
{"bond": "C-H", "radicals_formed": "C[Si](C)(C)C12CCC[CH]SC1CSCC2 + hydrogen atom, [H]", "bond_dissociation_enthalpy_ev": 4.066}
{"bond": "C-H", "radicals_formed": "C[Si](C)(C)C12C[CH]CCSC1CSCC2 + hydrogen atom, [H]", "bond_dissociation_enthalpy_ev": 4.169}
{"bond": "C-H", "radicals_formed": "C[Si](C)(C)C12[CH]CSCC1SCCCC2 + hydrogen atom, [H]", "bond_dissociation_enthalpy_ev": 4.174}
{"bond": "C-H", "radicals_formed": "C[Si](C)(C)C12CC[CH]CSC1CSCC2 + hydrogen atom, [H]", "bond_dissociation_enthalpy_ev": 4.234}
{"bond": "C-H", "radicals_formed": "[CH2][Si](C)(C)C12CCCCSC1CSCC2 + hydrogen atom, [H]", "bond_dissociation_enthalpy_ev": 4.364}

## CC(=O)OCNC(=O)C(C[N+](=O)[O-])C(C)=O

{"bond": "C-C", "radicals_formed": "CC(=O)OCNC(=O)[CH]C[N+](=O)[O-] + acetyl radical, C[C]=O", "bond_dissociation_enthalpy_ev": 3.373}
{"bond": "C-C", "radicals_formed": "CC(=O)OCN[C]=O + CC(=O)[CH]C[N+](=O)[O-]", "bond_dissociation_enthalpy_ev": 3.499}
{"bond": "C-C", "radicals_formed": "CC(=O)[CH]C(=O)NCOC(C)=O + [CH2][N+](=O)[O-]", "bond_dissociation_enthalpy_ev": 3.516}
{"bond": "C-O", "radicals_formed": "CC([O])=O + [CH2]NC(=O)C(C[N+](=O)[O-])C(C)=O", "bond_dissociation_enthalpy_ev": 3.690}
{"bond": "C-C", "radicals_formed": "CC(=O)OCNC(=O)C([C]=O)C[N+](=O)[O-] + methyl radical, [CH3]", "bond_dissociation_enthalpy_ev": 3.749}
{"bond": "C-H", "radicals_formed": "CC(=O)OCNC(=O)[C](C[N+](=O)[O-])C(C)=O + hydrogen atom, [H]", "bond_dissociation_enthalpy_ev": 3.893}
{"bond": "C-C", "radicals_formed": "methyl radical, [CH3] + CC(=O)C(C[N+](=O)[O-])C(=O)NCO[C]=O", "bond_dissociation_enthalpy_ev": 4.141}
{"bond": "C-H", "radicals_formed": "[CH2]C(=O)C(C[N+](=O)[O-])C(=O)NCOC(C)=O + hydrogen atom, [H]", "bond_dissociation_enthalpy_ev": 4.174}
{"bond": "C-H", "radicals_formed": "CC(=O)OCNC(=O)C([CH][N+](=O)[O-])C(C)=O + hydrogen atom, [H]", "bond_dissociation_enthalpy_ev": 4.179}
{"bond": "C-H", "radicals_formed": "CC(=O)O[CH]NC(=O)C(C[N+](=O)[O-])C(C)=O + hydrogen atom, [H]", "bond_dissociation_enthalpy_ev": 4.249}
{"bond": "C-H", "radicals_formed": "[CH2]C(=O)OCNC(=O)C(C[N+](=O)[O-])C(C)=O + hydrogen atom, [H]", "bond_dissociation_enthalpy_ev": 4.271}
{"bond": "C-N", "radicals_formed": "CC(=O)OC[NH] + CC(=O)C([C]=O)C[N+](=O)[O-]", "bond_dissociation_enthalpy_ev": 4.324}
{"bond": "C-N", "radicals_formed": "[CH2]OC(C)=O + CC(=O)C(C[N+](=O)[O-])C([NH])=O", "bond_dissociation_enthalpy_ev": 4.333}
{"bond": "C-O", "radicals_formed": "acetyl radical, C[C]=O + CC(=O)C(C[N+](=O)[O-])C(=O)NC[O]", "bond_dissociation_enthalpy_ev": 4.362}
{"bond": "N-H", "radicals_formed": "CC(=O)OC[N]C(=O)C(C[N+](=O)[O-])C(C)=O + hydrogen atom, [H]", "bond_dissociation_enthalpy_ev": 4.792}

## Fc1ccno1

{"bond": "C-H", "radicals_formed": "Fc1c[c]no1 + hydrogen atom, [H]", "bond_dissociation_enthalpy_ev": 5.056}
{"bond": "C-H", "radicals_formed": "Fc1[c]cno1 + hydrogen atom, [H]", "bond_dissociation_enthalpy_ev": 5.337}
{"bond": "C-F", "radicals_formed": "fluorine atom, [F] + [c]1ccno1", "bond_dissociation_enthalpy_ev": 5.597}

## CN(C)CNS(=O)(=O)CCc1ccccc1

{"bond": "N-S", "radicals_formed": "CN(C)C[NH] + O=[S](=O)CCc1ccccc1", "bond_dissociation_enthalpy_ev": 3.271}
{"bond": "C-S", "radicals_formed": "CN(C)CN[S](=O)=O + [CH2]Cc1ccccc1", "bond_dissociation_enthalpy_ev": 3.297}
{"bond": "C-N", "radicals_formed": "C[N]C + [CH2]NS(=O)(=O)CCc1ccccc1", "bond_dissociation_enthalpy_ev": 3.311}
{"bond": "C-N", "radicals_formed": "methyl radical, [CH3] + C[N]CNS(=O)(=O)CCc1ccccc1", "bond_dissociation_enthalpy_ev": 3.494}
{"bond": "C-C", "radicals_formed": "[CH2]S(=O)(=O)NCN(C)C + benzyl radical, [CH2]c1ccccc1", "bond_dissociation_enthalpy_ev": 3.524}
{"bond": "C-N", "radicals_formed": "[CH2]N(C)C + [NH]S(=O)(=O)CCc1ccccc1", "bond_dissociation_enthalpy_ev": 3.632}
{"bond": "C-H", "radicals_formed": "CN(C)CNS(=O)(=O)C[CH]c1ccccc1 + hydrogen atom, [H]", "bond_dissociation_enthalpy_ev": 3.757}
{"bond": "C-H", "radicals_formed": "CN(C)[CH]NS(=O)(=O)CCc1ccccc1 + hydrogen atom, [H]", "bond_dissociation_enthalpy_ev": 4.004}
{"bond": "C-H", "radicals_formed": "[CH2]N(C)CNS(=O)(=O)CCc1ccccc1 + hydrogen atom, [H]", "bond_dissociation_enthalpy_ev": 4.038}
{"bond": "C-H", "radicals_formed": "CN(C)CNS(=O)(=O)[CH]Cc1ccccc1 + hydrogen atom, [H]", "bond_dissociation_enthalpy_ev": 4.274}
{"bond": "N-H", "radicals_formed": "CN(C)C[N]S(=O)(=O)CCc1ccccc1 + hydrogen atom, [H]", "bond_dissociation_enthalpy_ev": 4.422}
{"bond": "C-C", "radicals_formed": "[CH2]CS(=O)(=O)NCN(C)C + phenyl radical, [c]1ccccc1", "bond_dissociation_enthalpy_ev": 4.454}
{"bond": "C-H", "radicals_formed": "CN(C)CNS(=O)(=O)CCc1c[c]ccc1 + hydrogen atom, [H]", "bond_dissociation_enthalpy_ev": 4.819}
{"bond": "C-H", "radicals_formed": "CN(C)CNS(=O)(=O)CCc1[c]cccc1 + hydrogen atom, [H]", "bond_dissociation_enthalpy_ev": 4.896}
{"bond": "C-H", "radicals_formed": "CN(C)CNS(=O)(=O)CCc1cc[c]cc1 + hydrogen atom, [H]", "bond_dissociation_enthalpy_ev": 4.900}